# Calculated geometry and vibrations (gas phase, Å, at the energy minimum)

## C=C[C@@H](CC)C[C@H](C=C)c1ccc(N)cc1, C15H21N

37
C15H21N
H 2.604 2.923 1.022
H -4.289 -0.170 0.248
C -2.578 -0.580 1.514
C 2.035 2.746 -1.041
H -2.123 -0.160 2.415
C 0.931 -1.319 -0.011
H 2.014 0.606 1.590
H -1.960 0.236 -2.172
C -3.797 0.244 1.127
H -4.523 0.277 1.939
H 0.768 -0.073 -2.438
H 0.041 -0.844 1.890
C 1.861 0.961 0.579
C 2.127 -2.074 0.506
H 3.150 -3.181 1.969
C 2.203 2.267 0.260
H 1.380 2.239 -3.021
C -1.509 -0.639 0.419
C -2.030 -1.352 -0.792
H 3.018 4.497 -0.755
H -2.286 -2.400 -0.648
H -0.503 -2.367 1.207
H 2.546 4.233 -2.322
H 2.974 -2.102 -0.172
C 1.519 1.885 -2.008
C 1.175 0.579 -1.675
H 1.436 -2.672 2.416
H -2.882 -1.601 1.767
C 1.334 0.094 -0.380
H -2.596 -1.375 -2.824
H -3.508 1.269 0.892
N 2.323 4.080 -1.352
C -2.205 -0.803 -1.994
C -0.253 -1.331 0.957
H -1.251 0.385 0.132
H 0.615 -1.808 -0.938
C 2.239 -2.670 1.693

Harmonic vibrations (cm^-1): 30, 40, 47, 78, 90, 101, 114, 129, 184, 199, 214, 231, 266, 279, 314, 332, 347, 395, 413, 419, 452, 486, 493, 546, 582, 641, 652, 663, 698, 742, 770, 777, 831, 840, 846, 866, 926, 933, 935, 950, 968, 973, 983, 997, 1025, 1028, 1034, 1036, 1064, 1088, 1100, 1134, 1143, 1146, 1189, 1198, 1228, 1237, 1275, 1288, 1297, 1303, 1319, 1327, 1335, 1352, 1363, 1373, 1378, 1390, 1416, 1454, 1463, 1471, 1486, 1497, 1504, 1513, 1556, 1633, 1656, 1673, 1686, 1690, 3013, 3015, 3021, 3030, 3037, 3057, 3066, 3110, 3116, 3120, 3139, 3140, 3156, 3164, 3165, 3180, 3183, 3230, 3240, 3563, 3664
Zero-point energy: 8.836 eV
Entropy at 298.15 K (vibrations below 60 cm^-1 counted as 60): 551.2 J/(mol K)
Rotational constants (GHz): 0.612, 0.357, 0.283

## C=C[C@@H](CC)C[C@H](C=C)c1cccs1, C13H18S

32
C13H18S
H -0.328 4.347 -1.016
H -1.363 3.096 -0.350
H 0.796 -0.086 -2.884
C 0.299 2.345 -1.544
C 1.450 -1.288 3.040
C -2.607 -2.779 -0.406
C 1.241 0.077 -1.905
H -1.518 0.962 -0.064
C 0.636 -0.362 3.624
H 1.000 1.009 -0.020
H -2.880 -1.109 0.826
H -0.288 2.290 -2.466
C -0.914 0.295 -0.683
H 0.717 0.075 4.605
C 2.424 -0.470 -1.628
H 1.291 2.698 -1.832
H 2.318 -1.706 3.525
C 1.022 -1.633 1.727
H -3.609 -3.157 -0.265
H 2.953 -1.066 -2.357
C -0.106 -0.968 1.334
C -2.197 -1.659 0.186
H -1.944 -3.349 -1.045
H 1.528 -2.341 1.087
H -0.234 -1.745 -0.605
H 0.225 3.384 0.353
S -0.647 0.093 2.582
H -1.453 0.166 -1.626
C 0.449 0.934 -0.963
C -0.825 -1.070 0.018
C -0.330 3.347 -0.585
H 2.891 -0.329 -0.662

Harmonic vibrations (cm^-1): 26, 36, 53, 67, 79, 83, 109, 165, 172, 214, 228, 276, 304, 322, 348, 398, 419, 460, 508, 531, 594, 619, 655, 686, 704, 719, 761, 784, 838, 847, 870, 912, 916, 935, 936, 947, 969, 999, 1016, 1024, 1052, 1059, 1061, 1096, 1107, 1128, 1154, 1180, 1205, 1230, 1259, 1272, 1292, 1315, 1320, 1321, 1337, 1355, 1381, 1384, 1400, 1419, 1460, 1463, 1482, 1489, 1495, 1507, 1516, 1578, 1690, 1691, 3018, 3022, 3031, 3039, 3050, 3068, 3076, 3111, 3120, 3121, 3136, 3140, 3145, 3206, 3222, 3230, 3235, 3255
Zero-point energy: 7.467 eV
Entropy at 298.15 K (vibrations below 60 cm^-1 counted as 60): 526.8 J/(mol K)
Rotational constants (GHz): 0.662, 0.460, 0.408

## C=C[C@@H](CCO)C[C@H](C=C)C(=C)C, C12H20O

33
C12H20O
O -0.710 -3.873 -1.508
C 2.349 2.992 0.675
H -1.874 -1.057 -2.309
H 2.356 2.820 1.752
C 1.082 0.198 2.634
H 3.179 2.419 0.256
C 0.284 3.393 -0.628
H -4.029 -1.763 -1.436
H 2.531 4.048 0.489
H -1.573 -3.454 -1.476
H -1.092 -1.052 0.662
H 0.587 4.422 -0.764
H -0.557 1.389 2.105
H 1.021 -3.849 -0.497
H -3.360 -1.724 0.287
H -1.348 1.181 -0.359
C 0.086 -3.291 -0.488
C -2.006 -1.192 -1.238
C 0.354 0.901 1.769
H -0.376 -3.440 0.494
C 0.372 -1.812 -0.699
C -3.194 -1.583 -0.774
H 1.207 -1.543 -0.049
H -0.197 0.770 -1.617
H 0.789 0.100 3.669
C -0.452 0.592 -0.569
C 0.690 1.095 0.315
H -0.647 3.092 -1.082
H 0.701 -1.659 -1.731
H 1.997 -0.294 2.327
C -0.810 -0.889 -0.383
C 1.050 2.549 0.068
H 1.593 0.513 0.104

Harmonic vibrations (cm^-1): 32, 42, 50, 78, 94, 98, 120, 165, 177, 209, 230, 259, 280, 304, 332, 361, 378, 443, 462, 476, 498, 539, 561, 674, 704, 721, 791, 856, 891, 905, 917, 936, 938, 942, 953, 1003, 1010, 1020, 1024, 1033, 1052, 1069, 1088, 1115, 1121, 1141, 1170, 1211, 1256, 1264, 1266, 1293, 1317, 1319, 1324, 1346, 1358, 1388, 1396, 1400, 1413, 1436, 1452, 1457, 1462, 1476, 1487, 1492, 1504, 1513, 1684, 1686, 1700, 2999, 3020, 3020, 3027, 3030, 3032, 3072, 3081, 3093, 3098, 3128, 3129, 3132, 3141, 3141, 3154, 3232, 3232, 3241, 3814
Zero-point energy: 7.996 eV
Entropy at 298.15 K (vibrations below 60 cm^-1 counted as 60): 524.0 J/(mol K)
Rotational constants (GHz): 1.238, 0.397, 0.358

## C=C[C@@H](CCO)C[C@@H](C=C)C(N)=O, C10H17NO2

30
C10H17NO2
H 0.651 -1.414 -1.250
H -2.732 -0.213 -0.085
H 1.969 3.103 -2.518
C 1.190 1.249 -1.766
H -0.786 -0.543 -1.737
H 1.987 0.604 -2.144
H 2.803 2.309 0.036
N -2.400 -3.255 0.477
H -2.670 -4.205 0.304
C 1.507 0.959 1.784
H 0.997 3.274 -1.060
H -2.884 -2.709 1.164
C -2.030 -0.508 0.690
C -2.226 -0.098 1.943
C 1.748 2.647 -1.555
C -1.301 -2.775 -0.157
C -0.878 -1.359 0.247
H 2.381 -0.272 0.334
H -0.209 1.306 -0.143
H -1.534 -0.366 2.732
O -0.676 -3.435 -0.964
H -3.072 0.520 2.209
H 2.260 0.757 2.533
H 0.423 1.301 -2.544
C 1.562 0.402 0.573
H 0.701 1.631 2.053
O 2.971 2.672 -0.837
C 0.557 0.620 -0.520
C -0.103 -0.709 -0.899
H -0.205 -1.492 1.101

Harmonic vibrations (cm^-1): 30, 38, 45, 80, 87, 108, 117, 162, 209, 229, 243, 274, 293, 315, 320, 371, 435, 437, 471, 489, 528, 554, 628, 681, 700, 713, 801, 858, 900, 909, 941, 946, 950, 979, 1021, 1029, 1036, 1049, 1088, 1098, 1112, 1117, 1147, 1178, 1219, 1237, 1266, 1271, 1301, 1318, 1323, 1332, 1360, 1368, 1382, 1385, 1396, 1437, 1462, 1463, 1476, 1494, 1514, 1618, 1683, 1686, 1761, 2996, 3018, 3024, 3028, 3038, 3075, 3098, 3099, 3127, 3134, 3139, 3143, 3231, 3234, 3604, 3745, 3818
Zero-point energy: 7.069 eV
Entropy at 298.15 K (vibrations below 60 cm^-1 counted as 60): 517.0 J/(mol K)
Rotational constants (GHz): 1.360, 0.395, 0.353